Calculated deprotonation enthalpies of CCCC=NCC=O (isolated molecules, 298.15 K, from a machine-learned potential, ±1.9 kJ/mol)

ion formed: atom; deprotonation enthalpy (kJ/mol)
CCCC=N[CH-]C=O: C; 1465